## Bond dissociation enthalpy by substituent, calculated (gas phase, 298.15 K, from a machine-learned potential, ±3 kJ/mol)

substituent: molecule; product; bond dissociation enthalpy (kJ/mol)
tert-butyl: CC(C)(C)c1ccc2ccc(O)cc2n1; CC(C)(C)c1[c]cc2ccc(O)cc2n1 + [H]; 468.4
benzyl: Oc1ccc2ccc(Cc3ccccc3)nc2c1; Oc1ccc2c[c]c(Cc3ccccc3)nc2c1 + [H]; 474.5
acetoxy: CC(=O)Oc1ccc2ccc(O)cc2n1; CC(=O)Oc1[c]cc2ccc(O)cc2n1 + [H]; 479.0
dimethylamino: CN(C)c1ccc2ccc(O)cc2n1; CN(C)c1[c]cc2ccc(O)cc2n1 + [H]; 463.8
methoxycarbonyl: COC(=O)c1ccc2ccc(O)cc2n1; COC(=O)c1[c]cc2ccc(O)cc2n1 + [H]; 482.2
phenyl: Oc1ccc2ccc(-c3ccccc3)nc2c1; Oc1ccc2c[c]c(-c3ccccc3)nc2c1 + [H]; 468.0
ethynyl: C#Cc1ccc2ccc(O)cc2n1; C#Cc1[c]cc2ccc(O)cc2n1 + [H]; 478.2
H: Oc1ccc2cccnc2c1; Oc1ccc2c[c]cnc2c1 + [H]; 475.4
trifluoromethyl: Oc1ccc2ccc(C(F)(F)F)nc2c1; Oc1ccc2c[c]c(C(F)(F)F)nc2c1 + [H]; 480.2
ethyl: CCc1ccc2ccc(O)cc2n1; CCc1[c]cc2ccc(O)cc2n1 + [H]; 472.8
acetamido: CC(=O)Nc1ccc2ccc(O)cc2n1; CC(=O)Nc1[c]cc2ccc(O)cc2n1 + [H]; 478.1
isopropyl: CC(C)c1ccc2ccc(O)cc2n1; CC(C)c1[c]cc2ccc(O)cc2n1 + [H]; 472.4
cyclopropyl: Oc1ccc2ccc(C3CC3)nc2c1; Oc1ccc2c[c]c(C3CC3)nc2c1 + [H]; 473.9
carboxy: O=C(O)c1ccc2ccc(O)cc2n1; O=C(O)c1[c]cc2ccc(O)cc2n1 + [H]; 486.4
methylthio: CSc1ccc2ccc(O)cc2n1; CSc1[c]cc2ccc(O)cc2n1 + [H]; 476.5
carbamoyl: NC(=O)c1ccc2ccc(O)cc2n1; NC(=O)c1[c]cc2ccc(O)cc2n1 + [H]; 485.2
formyl: O=Cc1ccc2ccc(O)cc2n1; O=Cc1[c]cc2ccc(O)cc2n1 + [H]; 483.5
hydroxy: Oc1ccc2ccc(O)nc2c1; Oc1ccc2c[c]c(O)nc2c1 + [H]; 481.4
chloro: Oc1ccc2ccc(Cl)nc2c1; Oc1ccc2c[c]c(Cl)nc2c1 + [H]; 480.7
methyl: Cc1ccc2ccc(O)cc2n1; Cc1[c]cc2ccc(O)cc2n1 + [H]; 472.6